Heats of reaction, calculated (gas phase, 298.15 K, ±3 kJ/mol)

reaction: type | reaction enthalpy (kJ/mol) | ΔG (kJ/mol)
O=S(=O)(O)OCBr + hydrogen chloride (Cl) ⇌ O=S(=O)(O)OCCl + hydrogen bromide (Br): exchange of bromine for chlorine | -5.2 | -3.1
O=S(=O)(O)OCBr + water (O) ⇌ O=S(=O)(O)O + OCBr: hydrolysis of the sulfonate or sulfate | -7.9 | -11.8
O=S(=O)(O)OCC(F)(F)F + chlorine (ClCl) ⇌ O=S(=O)(O)OC(Cl)C(F)(F)F + hydrogen chloride (Cl): chlorination of a saturated carbon | -100.0 | -96.7
O=S(=O)(O)OCC(F)(F)F + methane (C) ⇌ CC(F)(F)F + COS(=O)(=O)O: exchange of groups with methane | -14.2 | -21.1
O=S(=O)(O)OCC1CC1 + chlorine (ClCl) ⇌ O=S(=O)(O)OCC1CC1Cl + hydrogen chloride (Cl): chlorination of a saturated carbon | -112.8 | -109.2
O=S(=O)(O)OCC1CC1 + chlorine (ClCl) ⇌ O=S(=O)(O)OC(Cl)C1CC1 + hydrogen chloride (Cl): chlorination of a saturated carbon | -119.6 | -115.8
O=S(=O)(O)OCC1CCC1 + hydrogen ([H][H]) ⇌ CCC(C)COS(=O)(=O)O: opening of the four-membered ring with hydrogen | -148.1 | -116.7
O=S(=O)(O)OCC1CCC1 + methane (C) ⇌ methylcyclobutane (CC1CCC1) + COS(=O)(=O)O: exchange of groups with methane | 25.5 | 15.5
O=S(=O)(O)OCC1CO1 + chlorine (ClCl) ⇌ O=S(=O)(O)OC(Cl)C1CO1 + hydrogen chloride (Cl): chlorination of a saturated carbon | -113.3 | -111.0
O=S(=O)(O)OCC1CO1 + methane (C) ⇌ methyloxirane (CC1CO1) + COS(=O)(=O)O: exchange of groups with methane | 30.7 | 15.7
O=S(=O)(O)OCCCl ⇌ C=COS(=O)(=O)O + hydrogen chloride (Cl): loss of hydrogen chloride | 60.7 | 14.8
O=S(=O)(O)OCCCl + water (O) ⇌ O=S(=O)(O)O + OCCCl: hydrolysis of the sulfonate or sulfate | 11.4 | 7.0